## Computed geometry and vibrations of NNc1cc(C[C@H]2N[C@H](C(F)(F)F)CS2)c([C@H](N)O)cc1NO, C12H18F3N5O2S (isolated molecules, Å, at the energy minimum)

Harmonic vibrations (cm^-1): 19, 25, 35, 45, 58, 66, 74, 91, 108, 126, 139, 154, 169, 190, 206, 224, 239, 250, 265, 292, 298, 325, 340, 347, 364, 389, 397, 436, 449, 467, 485, 499, 529, 536, 539, 591, 604, 605, 632, 661, 685, 709, 731, 745, 754, 769, 801, 814, 835, 837, 852, 883, 909, 934, 939, 948, 967, 1005, 1026, 1052, 1068, 1080, 1093, 1134, 1139, 1156, 1179, 1186, 1192, 1195, 1207, 1216, 1237, 1252, 1261, 1270, 1296, 1305, 1315, 1318, 1329, 1356, 1376, 1393, 1403, 1416, 1428, 1447, 1458, 1466, 1484, 1495, 1502, 1505, 1554, 1640, 1658, 1672, 1691, 3048, 3055, 3068, 3089, 3106, 3114, 3144, 3183, 3192, 3445, 3468, 3500, 3521, 3549, 3566, 3593, 3829, 3836
Zero-point energy: 850.2 kJ/mol
Entropy at 298.15 K (vibrations below 60 cm^-1 counted as 60): 671.4 J/(mol K)
Rotational constants (GHz): 0.329, 0.140, 0.129

41
C12H18F3N5O2S
H 0.9775 3.8237 0.2749
C 1.4766 2.0085 1.0234
C -3.5036 0.3280 -0.1505
F -3.0777 2.6758 -0.3380
C 1.6798 -2.0104 -0.5434
O 4.4882 -0.3866 -2.1732
F -4.7494 1.8666 -1.4300
C 0.6461 -0.4005 0.9657
H 2.0833 -3.2457 -2.0763
H -4.0101 -0.4159 -0.7678
S -2.9939 0.9129 2.4244
H 0.8971 -4.6632 -0.0278
H 0.0470 -2.4436 0.7696
C -0.4670 -0.1217 1.9450
H 1.4183 2.7438 -0.8761
H 3.1905 0.9996 -0.8038
C 2.5814 -1.0153 -0.9624
N 0.9165 2.8532 -0.0044
H 0.8265 2.0842 1.8914
N -2.1862 -0.1536 0.1958
O 2.7412 2.4469 1.5166
H -4.7622 -0.3892 1.4460
F -2.7332 1.4486 -2.0747
H -0.1168 -3.7663 -0.9477
N 1.8256 -3.2890 -1.1010
H -1.5645 -0.1745 -0.6044
C -3.5107 1.5983 -0.9933
C -4.2523 0.5278 1.1667
N 0.7869 -4.2303 -0.9345
C -1.6056 0.6401 1.2759
C 0.7389 -1.6893 0.4220
H -1.2491 1.6125 0.9290
H -0.8682 -1.0605 2.3254
H -4.9778 1.3347 1.1007
C 1.5263 0.5836 0.5222
C 2.4885 0.2593 -0.4432
H -0.1062 0.4527 2.7993
H 3.4340 2.0789 0.9640
N 3.5154 -1.3997 -1.9587
H 4.0363 -2.2085 -1.6323
H 4.4127 -0.2160 -3.1147